## Geometry and vibrations (computed, gas phase, Å, at the energy minimum)

### OC[C@H](OCc1cccc2cnccc12)c1cncc2c1NC2, C18H17N3O2

Frequencies (harmonic, cm-1): 17, 35, 46, 54, 75, 114, 149, 160, 171, 173, 195, 232, 254, 264, 268, 287, 329, 365, 417, 429, 459, 466, 477, 506, 511, 525, 559, 574, 597, 633, 638, 662, 674, 701, 750, 767, 772, 775, 808, 824, 857, 892, 907, 912, 922, 939, 950, 956, 967, 970, 991, 1002, 1006, 1021, 1049, 1058, 1081, 1083, 1087, 1109, 1124, 1131, 1140, 1182, 1200, 1204, 1234, 1236, 1245, 1254, 1261, 1276, 1282, 1301, 1316, 1332, 1346, 1357, 1372, 1405, 1407, 1417, 1430, 1438, 1465, 1468, 1482, 1493, 1494, 1506, 1521, 1533, 1619, 1637, 1640, 1670, 1672, 2986, 3000, 3036, 3042, 3077, 3119, 3136, 3138, 3145, 3175, 3182, 3184, 3187, 3205, 3212, 3560, 3792
Zero-point energy: 202.6 kcal/mol
Entropy at 298.15 K (vibrations below 60 cm^-1 counted as 60): 581.5 J/(mol K)
Rotational constants (GHz): 0.443, 0.176, 0.156

40
OC[C@H](OCc1cccc2cnccc12)c1cncc2c1NC2
C -0.1862 1.6005 1.7179
C 0.4364 1.9547 4.0380
C -1.7447 -3.7051 -1.7787
H 0.2267 -0.4540 1.1028
H 1.9706 -2.4716 -0.2767
N 0.9832 -2.5708 -0.0837
H -1.3439 5.3036 1.4334
C -0.0889 2.4721 2.8267
H 2.3281 0.7961 -2.9315
H 0.5152 2.6150 4.8957
C 1.9317 -0.1732 -2.6193
H 2.0567 -0.8858 -3.4318
N -2.1294 -2.7724 -2.6747
O 0.4527 0.8348 -1.1406
C -0.6261 -3.4780 -1.0183
H -2.3483 -4.6007 -1.7232
O 2.6558 -0.6711 -1.5088
C -0.8475 1.1974 -0.6973
C -1.0179 4.2780 1.5291
H -1.3810 1.7166 -1.5005
H -0.4324 4.4684 3.5758
C 0.0905 -2.2911 -1.1361
C -1.1136 3.4096 0.4178
H -0.0150 -4.1501 1.0280
H -1.4165 0.2975 -0.4412
N 0.8409 0.7179 4.2045
C 0.7412 -0.1100 3.1295
C -0.2560 -1.3122 -2.0520
H 1.0828 -1.1237 3.2886
C -0.7158 2.0976 0.4914
H -0.0370 0.5041 -3.1215
H -1.7642 -0.9517 -3.5298
C -1.4058 -1.6568 -2.7858
C 0.4567 -0.0106 -2.2865
C 0.3687 -3.9429 0.0323
H 2.4726 -0.0663 -0.7823
C 0.2530 0.2681 1.9060
C -0.5130 3.8178 2.7151
H -1.5126 3.7880 -0.5146
H 1.0322 -4.7397 -0.2976

### OC[C@H](Sc1cn[nH]n1)B(O)O, C4H8BN3O3S

Frequencies (harmonic, cm-1): 21, 37, 57, 81, 141, 162, 190, 262, 315, 338, 377, 393, 403, 495, 515, 521, 570, 587, 637, 693, 716, 727, 863, 879, 971, 982, 1009, 1017, 1041, 1069, 1109, 1143, 1168, 1201, 1207, 1230, 1281, 1309, 1358, 1379, 1396, 1430, 1436, 1454, 1512, 1529, 3006, 3028, 3065, 3283, 3671, 3787, 3824, 3904
Zero-point energy: 92.6 kcal/mol
Entropy at 298.15 K (vibrations below 60 cm^-1 counted as 60): 461.0 J/(mol K)
Rotational constants (GHz): 1.007, 0.693, 0.548

20
OC[C@H](Sc1cn[nH]n1)B(O)O
H -0.2673 -1.5934 0.5494
O 1.2437 -2.6091 -0.4338
N 1.2641 0.2799 1.8676
C 0.9285 0.9565 0.7607
S 1.5039 0.4630 -0.8159
H 1.9295 -2.0231 -0.0977
H -2.4240 -1.2008 -0.8346
O -1.2304 1.4808 -1.9532
N -0.0310 2.0255 2.4581
C 0.1248 -0.6220 -1.3343
H -0.3345 1.7927 -2.1058
H 0.4442 -0.9293 -2.3367
H 0.7450 0.6916 3.7887
H -0.3425 2.7973 0.5271
N 0.6669 0.9618 2.8243
C 0.0464 -1.8691 -0.4632
C 0.1201 2.0428 1.1366
H -0.7047 -2.5448 -0.8782
B -1.2318 0.2083 -1.4823
O -2.4511 -0.3083 -1.1766

### OC[C@H](c1cnn[nH]1)[C@]1(C(F)F)C[C@H](C(F)F)CN1, C10H14F4N4O

Frequencies (harmonic, cm-1): 27, 42, 66, 84, 90, 103, 124, 150, 178, 186, 220, 242, 284, 300, 317, 332, 343, 375, 388, 433, 473, 534, 553, 578, 645, 678, 684, 701, 722, 729, 800, 812, 822, 856, 876, 899, 915, 946, 992, 999, 1028, 1063, 1065, 1084, 1089, 1093, 1104, 1115, 1129, 1131, 1139, 1145, 1153, 1178, 1206, 1226, 1254, 1261, 1266, 1301, 1308, 1320, 1322, 1348, 1359, 1375, 1390, 1396, 1397, 1405, 1423, 1453, 1458, 1498, 1501, 1503, 1518, 1543, 1604, 3031, 3066, 3066, 3072, 3087, 3090, 3095, 3106, 3138, 3145, 3265, 3488, 3540, 3590
Zero-point energy: 163.6 kcal/mol
Entropy at 298.15 K (vibrations below 60 cm^-1 counted as 60): 548.4 J/(mol K)
Rotational constants (GHz): 0.416, 0.369, 0.242

33
OC[C@H](c1cnn[nH]1)[C@]1(C(F)F)C[C@H](C(F)F)CN1
H 1.9345 1.7051 1.3198
C -1.9491 -1.4406 1.3242
F -3.0717 0.9723 -0.7335
F -1.9779 2.6462 0.1524
C 0.0712 -1.7835 -0.0826
H 0.0296 0.1607 -1.8568
N -0.0223 0.9238 1.2206
O -1.2296 -1.2161 2.5266
C -0.1719 1.0125 -1.2109
H -0.3067 1.8450 1.5382
C 2.2924 1.3583 -1.6457
F 2.0564 1.8742 -2.8815
H -0.7488 -0.3772 2.4074
H -0.7768 1.7140 -1.7786
F 3.4181 1.9563 -1.1713
H 1.0302 2.7366 -0.6733
H -1.8130 -1.1735 -0.7877
H -2.9290 -0.9580 1.3641
C -0.8957 0.5514 0.0790
H 0.5863 -2.0762 -2.2234
N 0.7896 -2.2644 0.9583
H 0.5444 -2.1913 1.9353
C -1.1805 -0.9774 0.0806
H -2.1251 -2.5133 1.2498
C 0.7912 -2.2072 -1.1757
C -2.2051 1.3062 0.2518
H -2.6883 1.1331 1.2126
H 2.4978 0.2922 -1.7567
N 1.8763 -2.9314 0.5526
H 1.8151 0.0939 0.6163
C 1.3363 1.0721 0.6703
N 1.8847 -2.8962 -0.7504
C 1.1373 1.6524 -0.7319

### OC[C@H](c1cnn[nH]1)[C@@]1(C(F)F)C[C@H](C(F)F)CN1, C10H14F4N4O

Frequencies (harmonic, cm-1): 22, 54, 71, 74, 96, 100, 102, 110, 167, 175, 191, 263, 266, 288, 294, 310, 321, 325, 361, 379, 422, 491, 538, 545, 576, 633, 651, 678, 696, 706, 750, 784, 806, 849, 871, 887, 930, 961, 996, 1016, 1044, 1050, 1074, 1079, 1082, 1101, 1106, 1119, 1127, 1138, 1146, 1150, 1158, 1182, 1200, 1211, 1228, 1254, 1272, 1279, 1299, 1310, 1326, 1345, 1352, 1360, 1370, 1393, 1396, 1403, 1422, 1446, 1457, 1458, 1466, 1500, 1534, 1543, 1611, 3017, 3026, 3043, 3063, 3069, 3070, 3085, 3109, 3119, 3160, 3281, 3532, 3627, 3855
Zero-point energy: 162.7 kcal/mol
Entropy at 298.15 K (vibrations below 60 cm^-1 counted as 60): 562.1 J/(mol K)
Rotational constants (GHz): 0.409, 0.345, 0.242

33
OC[C@H](c1cnn[nH]1)[C@@]1(C(F)F)C[C@H](C(F)F)CN1
N 3.3405 -0.1149 1.9175
C -0.6502 0.5532 -0.1842
H -1.0954 1.4825 -2.1248
N 1.2642 0.2245 2.2073
C 2.8719 0.5938 0.8530
C 1.1052 2.3052 -0.9336
F 0.0562 -3.6734 -1.1439
H 0.9161 -0.7934 -0.9158
C -1.5751 1.2430 -1.1778
N 2.3553 -0.3427 2.7383
H 0.1504 -2.1080 0.9044
H -2.0008 -1.6600 1.8832
H 2.0056 1.8719 -2.6106
O 1.5069 1.3926 -1.9472
C -0.6370 -1.8676 0.1889
C -1.0209 -3.1367 -0.5138
C 1.5277 0.8214 1.0237
H -0.6064 -0.9336 -1.7696
C -0.1601 -0.7833 -0.7852
H 1.9592 2.8707 -0.5550
F -2.6575 0.4609 -1.4384
H 3.5140 0.8784 0.0401
F -2.0627 2.3960 -0.6326
C -1.8186 -1.2238 0.9035
C 0.4848 1.5308 0.2217
H -2.1483 0.8012 1.2177
N -1.3795 0.1683 1.0355
H -1.8087 -2.9965 -1.2562
H 0.3780 3.0200 -1.3258
H 0.0152 2.2818 0.8634
H -2.7270 -1.3274 0.3018
H 0.3544 0.1228 2.6273
F -1.4572 -4.0577 0.3874

### OC[C@H](c1cnns1)c1cccc(O)c1CNc1cnno1, C13H13N5O3S

Frequencies (harmonic, cm-1): 20, 28, 33, 46, 56, 67, 93, 117, 142, 162, 195, 208, 236, 259, 273, 278, 295, 306, 327, 354, 362, 420, 455, 493, 504, 521, 542, 565, 586, 594, 624, 638, 658, 659, 705, 717, 733, 739, 742, 766, 792, 825, 846, 880, 886, 901, 911, 950, 970, 991, 994, 1018, 1054, 1096, 1106, 1117, 1122, 1134, 1140, 1179, 1195, 1217, 1236, 1254, 1290, 1295, 1300, 1315, 1318, 1328, 1348, 1369, 1382, 1401, 1405, 1424, 1469, 1492, 1503, 1506, 1508, 1521, 1526, 1633, 1639, 1663, 3028, 3070, 3090, 3113, 3157, 3171, 3201, 3228, 3239, 3299, 3609, 3821, 3841
Zero-point energy: 164.2 kcal/mol
Entropy at 298.15 K (vibrations below 60 cm^-1 counted as 60): 606.2 J/(mol K)
Rotational constants (GHz): 0.335, 0.211, 0.177

35
OC[C@H](c1cnns1)c1cccc(O)c1CNc1cnno1
C 0.8895 -0.4565 -0.3352
H 3.2591 -2.3925 -1.1148
C 0.8123 -1.2383 2.6768
O -0.3033 -0.5375 2.7404
C 0.0293 2.7732 -1.4611
H 0.9905 1.0079 1.2529
H 0.2715 2.1771 -2.3263
H -2.7585 2.3042 -1.7616
H 2.5466 -1.4359 1.7196
O -3.0329 1.3899 -1.6558
C 1.0711 -2.0933 -2.1258
N 0.3862 4.0905 -1.4322
C -0.6127 2.3257 -0.3342
C 1.5716 0.1842 0.8521
C -0.1977 -1.7436 -2.5641
H -3.1791 1.6005 0.3976
N 1.8449 -0.7491 1.9436
H 2.5334 0.5890 0.5430
N 0.0594 4.6972 -0.3482
H -3.0812 -0.0416 -0.2418
C -0.3950 -0.1152 -0.7862
C -0.9261 -0.7626 -1.9037
C -2.6922 0.9690 -0.3502
C 0.6990 -2.3598 3.4629
H -1.1034 0.7627 1.0121
H -1.9022 -0.4853 -2.2690
N -1.1985 -1.3203 3.6804
S -0.7255 3.6493 0.7217
H 1.6453 -2.8569 -2.6354
H -0.6203 -2.2363 -3.4279
N -0.5418 -2.3137 4.0248
O 2.8485 -1.7471 -0.5351
H 1.3966 -3.1504 3.6580
C 1.5991 -1.4458 -1.0190
C -1.1836 0.9611 -0.0585